**Computed reaction thermochemistry (isolated molecules, 298.15 K, ±0.03 eV)**

reaction: type; reaction enthalpy (eV); Gibbs energy of reaction (eV); log10 K
CC(=O)CC(=O)CCl + hydrogen cyanide (C#N) -> CC(=O)CC(O)(C#N)CCl: addition of hydrogen cyanide to the carbonyl group; -0.586; -0.070; 1.2
CC(=O)CC(=O)CCl + chlorine (ClCl) -> CC(=O)CC(=O)C(Cl)Cl + hydrogen chloride (Cl): chlorination of a saturated carbon; -1.021; -1.002; 16.9
CC(=O)CC(=O)CCl + hydrogen ([H][H]) -> CC(O)CC(=O)CCl: hydrogenation of the C=O bond; -0.696; -0.297; 5.0
CC(=O)CC(=O)CCl + methanol (CO) -> COC(C)(O)CC(=O)CCl: addition of methanol to the carbonyl group; -0.494; 0.108; -1.8